Calculated vibrations (isolated molecules, harmonic)

CN[C@@H]1CN(C)CC[C@@H](CO[C@@]23CCC[C@H]2CCOC3)N1, C16H31N3O2

Harmonic vibrations (cm^-1): 17, 29, 42, 74, 89, 100, 106, 121, 133, 141, 165, 203, 210, 222, 241, 258, 278, 291, 315, 334, 345, 364, 381, 393, 431, 449, 479, 480, 500, 522, 550, 581, 609, 638, 668, 704, 738, 762, 794, 804, 826, 845, 860, 870, 901, 909, 923, 939, 946, 965, 984, 1003, 1005, 1012, 1026, 1029, 1041, 1077, 1080, 1091, 1101, 1114, 1117, 1127, 1137, 1142, 1143, 1151, 1163, 1173, 1180, 1191, 1201, 1222, 1237, 1241, 1247, 1254, 1260, 1262, 1278, 1288, 1299, 1303, 1316, 1330, 1332, 1334, 1339, 1352, 1358, 1369, 1380, 1383, 1392, 1402, 1406, 1413, 1417, 1418, 1425, 1448, 1461, 1477, 1486, 1488, 1490, 1491, 1493, 1498, 1499, 1502, 1510, 1512, 1514, 1514, 1517, 1518, 1533, 2912, 2940, 2947, 2955, 2975, 2985, 3009, 3022, 3024, 3040, 3043, 3046, 3050, 3055, 3057, 3059, 3067, 3068, 3079, 3080, 3090, 3092, 3095, 3096, 3106, 3115, 3119, 3126, 3139, 3521, 3547
Zero-point energy: 12.926 eV
Entropy at 298.15 K (vibrations below 60 cm^-1 counted as 60): 617.3 J/(mol K)
Rotational constants (GHz): 0.481, 0.189, 0.166

CN[C@@H]1CN(C)CC[C@@H](CO[C@]23CCC[C@H]2CCOC3)N1, C16H31N3O2

Harmonic vibrations (cm^-1): 20, 29, 52, 66, 87, 106, 120, 133, 154, 173, 178, 196, 233, 239, 244, 259, 272, 276, 317, 328, 355, 366, 384, 398, 430, 447, 455, 472, 492, 520, 535, 577, 594, 640, 652, 690, 743, 759, 769, 793, 829, 832, 871, 878, 899, 916, 929, 937, 950, 958, 986, 992, 1001, 1016, 1024, 1045, 1057, 1067, 1074, 1092, 1103, 1117, 1129, 1140, 1142, 1149, 1157, 1161, 1167, 1173, 1180, 1199, 1201, 1211, 1222, 1241, 1245, 1252, 1254, 1272, 1284, 1290, 1307, 1308, 1314, 1319, 1329, 1337, 1338, 1362, 1364, 1376, 1379, 1389, 1391, 1396, 1405, 1410, 1421, 1424, 1432, 1455, 1462, 1468, 1480, 1484, 1489, 1491, 1495, 1500, 1501, 1502, 1506, 1511, 1513, 1514, 1519, 1527, 1539, 2896, 2913, 2936, 2941, 2977, 2987, 2998, 3009, 3020, 3036, 3043, 3049, 3056, 3061, 3064, 3070, 3073, 3074, 3080, 3085, 3086, 3092, 3095, 3100, 3107, 3110, 3118, 3126, 3128, 3507, 3527
Zero-point energy: 12.926 eV
Entropy at 298.15 K (vibrations below 60 cm^-1 counted as 60): 613.0 J/(mol K)
Rotational constants (GHz): 0.610, 0.165, 0.143

N[C@@H]1CCC[C@@H](N)O1, C5H12N2O

Harmonic vibrations (cm^-1): 140, 169, 276, 299, 302, 354, 394, 417, 480, 519, 536, 685, 792, 827, 848, 871, 892, 929, 950, 1016, 1029, 1069, 1093, 1116, 1152, 1191, 1230, 1251, 1286, 1306, 1355, 1378, 1382, 1391, 1398, 1438, 1458, 1480, 1490, 1510, 1665, 1672, 3000, 3023, 3033, 3053, 3087, 3094, 3104, 3112, 3505, 3521, 3590, 3610
Zero-point energy: 4.945 eV
Entropy at 298.15 K (vibrations below 60 cm^-1 counted as 60): 355.9 J/(mol K)
Rotational constants (GHz): 3.001, 1.881, 1.397

N[C@@H]1CCC[C@H](N)O1, C5H12N2O

Harmonic vibrations (cm^-1): 149, 166, 274, 279, 302, 329, 407, 435, 444, 522, 540, 568, 824, 841, 852, 901, 921, 926, 947, 1031, 1045, 1083, 1114, 1118, 1174, 1208, 1223, 1263, 1299, 1306, 1345, 1368, 1370, 1388, 1402, 1448, 1456, 1479, 1487, 1505, 1670, 1672, 2984, 2989, 3025, 3032, 3035, 3090, 3102, 3104, 3507, 3508, 3594, 3594
Zero-point energy: 4.937 eV
Entropy at 298.15 K (vibrations below 60 cm^-1 counted as 60): 357.5 J/(mol K)
Rotational constants (GHz): 3.028, 1.810, 1.222

C#C/C(=C\C=C)C(=O)c1ccc(C(F)(F)F)cc1, C14H9F3O

Harmonic vibrations (cm^-1): 2, 22, 40, 65, 99, 119, 124, 146, 181, 187, 217, 246, 274, 324, 354, 384, 406, 414, 435, 457, 500, 518, 583, 590, 616, 626, 640, 664, 684, 689, 725, 745, 785, 798, 858, 871, 908, 941, 957, 984, 998, 1002, 1028, 1038, 1089, 1124, 1130, 1182, 1206, 1209, 1228, 1292, 1318, 1334, 1341, 1349, 1359, 1439, 1456, 1553, 1604, 1625, 1662, 1667, 1722, 2152, 3151, 3175, 3184, 3203, 3204, 3216, 3218, 3249, 3458
Zero-point energy: 5.166 eV
Entropy at 298.15 K (vibrations below 60 cm^-1 counted as 60): 544.1 J/(mol K)
Rotational constants (GHz): 1.163, 0.168, 0.156

COC(=C=O)CCO, C5H8O3

Harmonic vibrations (cm^-1): 49, 70, 136, 162, 183, 246, 260, 379, 398, 408, 459, 536, 672, 738, 870, 933, 1052, 1096, 1104, 1182, 1204, 1228, 1232, 1265, 1361, 1391, 1426, 1450, 1465, 1487, 1500, 1517, 1518, 2165, 3009, 3015, 3040, 3081, 3096, 3097, 3166, 3805
Zero-point energy: 3.499 eV
Entropy at 298.15 K (vibrations below 60 cm^-1 counted as 60): 394.4 J/(mol K)
Rotational constants (GHz): 3.054, 1.417, 1.036